# Electron affinities of radicals, calculated (isolated molecules, 298.15 K, ±0.5 kcal/mol)

radical	anion	electron affinity (kcal/mol)
[NH]C(=O)C1CCNCC1	[NH-]C(=O)C1CCNCC1	67.2
NC(=O)[C]1CCNCC1	NC(=O)[C-]1CCNCC1	32.4
NC(=O)C1CC[N]CC1	NC(=O)C1CC[N-]CC1	24.7
[NH]C(=O)N1CCC(C(F)(F)F)CC1	[NH-]C(=O)N1CCC(C(F)(F)F)CC1	66.6
[NH]C(=O)N1CCC(C=O)CC1	[NH-]C(=O)N1CCC(C=O)CC1	66.4
NC(=O)N1CC[C](C=O)CC1	NC(=O)N1CC[C-](C=O)CC1	43.6
[NH]C(=O)N1CCC(CO)CC1	[NH-]C(=O)N1CCC(CO)CC1	65.2
NC(=O)N1CCC(C[O])CC1	NC(=O)N1CCC(C[O-])CC1	50.0
[NH]C(=O)N1CCC(Cl)CC1	[NH-]C(=O)N1CCC(Cl)CC1	65.7
[NH]C(=O)N1CCC(F)CC1	[NH-]C(=O)N1CCC(F)CC1	64.2
[NH]C(=O)N1CCC(N)CC1	[NH-]C(=O)N1CCC(N)CC1	61.9
[NH]C1CCN(C(N)=O)CC1	[NH-]C1CCN(C(N)=O)CC1	28.2
[NH]C(=O)N1CCC(S)CC1	[NH-]C(=O)N1CCC(S)CC1	64.3
NC(=O)N1CCC([S])CC1	NC(=O)N1CCC([S-])CC1	56.5
[NH]C(=O)N1CCC([N+](=O)[O-])CC1	[NH-]C(=O)N1CCC([N+](=O)[O-])CC1	70.3
[NH]C1CCN(Br)CC1	[NH-]C1CCN(Br)CC1	27.8
[NH]C1CCN(C2CC2)CC1	[NH-]C1CCN(C2CC2)CC1	20.9
[NH]C1CCN(Cc2ccccc2)CC1	[NH-]C1CCN(Cc2ccccc2)CC1	22.6